## Bonds broken and formed, computed (gas phase, 298.15 K, bond dissociation enthalpies in kJ/mol, machine-learned potential, ±2 kJ/mol)

CSC(CO)CCCl + Cl → CSC(CO)C(Cl)CCl + [H][H]
Broken: C-H in CSC(CO)CCCl 409.5, Cl-H in Cl 431.1
Formed: C-Cl in CSC(CO)C(Cl)CCl 340.3, H-H in [H][H] 435.4
ΔH = 840.6 - 775.7 = 64.9 kJ/mol

CSCC(O)CO + Cl → OCC(O)CCl + CS
Broken: C-S in CSCC(O)CO 314.8, Cl-H in Cl 431.1
Formed: C-Cl in OCC(O)CCl 359.2, S-H in CS 360.3
ΔH = 745.9 - 719.5 = 26.4 kJ/mol